Bond dissociation enthalpy by substituent (computed, isolated molecules, 298.15 K, machine-learned potential, ±0.02 eV)

| substituent | molecule | product | bond dissociation enthalpy (eV) |
| --- | --- | --- | --- |
| H | C#CCCOC(C)=N | C#CC[CH2] + CC(=N)[O] | 3.502 |
| acetamido | C#CCCOC(=N)CNC(C)=O | C#CC[CH2] + CC(=O)NCC(=N)[O] | 3.513 |
| isopropyl | C#CCCOC(=N)CC(C)C | C#CC[CH2] + CC(C)CC(=N)[O] | 3.521 |
| 2-furyl | C#CCCOC(=N)Cc1ccco1 | C#CC[CH2] + N=C([O])Cc1ccco1 | 3.581 |
| propynyl | C#CCCOC(=N)CC#CC | C#CC[CH2] + CC#CCC(=N)[O] | 3.612 |

| substituent | molecule | product | bond dissociation enthalpy (eV) |
| --- | --- | --- | --- |
| methyl | Cc1ccc2ccc(Cc3ccccc3)cc2n1 | Cc1[c]cc2ccc(Cc3ccccc3)cc2n1 + [H] | 4.886 |
| H | c1ccc(Cc2ccc3cccnc3c2)cc1 | [c]1cnc2cc(Cc3ccccc3)ccc2c1 + [H] | 4.915 |
| mercapto | Sc1ccc2ccc(Cc3ccccc3)cc2n1 | Sc1[c]cc2ccc(Cc3ccccc3)cc2n1 + [H] | 4.927 |
| bromo | Brc1ccc2ccc(Cc3ccccc3)cc2n1 | Brc1[c]cc2ccc(Cc3ccccc3)cc2n1 + [H] | 4.964 |
| hydroxy | Oc1ccc2ccc(Cc3ccccc3)cc2n1 | Oc1[c]cc2ccc(Cc3ccccc3)cc2n1 + [H] | 4.977 |

| substituent | molecule | product | bond dissociation enthalpy (eV) |
| --- | --- | --- | --- |
| ethyl | CCc1cccc(C(C)(C)C)c1 | CCc1[c]ccc(C(C)(C)C)c1 + [H] | 4.891 |
| phenyl | CC(C)(C)c1cccc(-c2ccccc2)c1 | CC(C)(C)c1cc[c]c(-c2ccccc2)c1 + [H] | 4.895 |
| amino | CC(C)(C)c1cccc(N)c1 | CC(C)(C)c1cc[c]c(N)c1 + [H] | 4.920 |
| chloro | CC(C)(C)c1cccc(Cl)c1 | CC(C)(C)c1cc[c]c(Cl)c1 + [H] | 4.977 |
| cyano | CC(C)(C)c1cccc(C#N)c1 | CC(C)(C)c1cc[c]c(C#N)c1 + [H] | 4.978 |